Bond dissociation enthalpy by substituent (calculated, isolated molecules, 298.15 K, from a machine-learned potential, ±0.6 kcal/mol)

{"substituent": "formyl", "molecule": "O=CC(Cl)NC(=O)c1ccccc1", "product": "O=C[CH]Cl + [NH]C(=O)c1ccccc1", "bond_dissociation_enthalpy_kcal_per_mol": 85.4}
{"substituent": "methylthio", "molecule": "CSC(Cl)NC(=O)c1ccccc1", "product": "CS[CH]Cl + [NH]C(=O)c1ccccc1", "bond_dissociation_enthalpy_kcal_per_mol": 87.0}
{"substituent": "carboxy", "molecule": "O=C(NC(Cl)C(=O)O)c1ccccc1", "product": "[NH]C(=O)c1ccccc1 + O=C(O)[CH]Cl", "bond_dissociation_enthalpy_kcal_per_mol": 87.5}
{"substituent": "mercapto", "molecule": "O=C(NC(S)Cl)c1ccccc1", "product": "[NH]C(=O)c1ccccc1 + S[CH]Cl", "bond_dissociation_enthalpy_kcal_per_mol": 87.7}
{"substituent": "carbamoyl", "molecule": "NC(=O)C(Cl)NC(=O)c1ccccc1", "product": "NC(=O)[CH]Cl + [NH]C(=O)c1ccccc1", "bond_dissociation_enthalpy_kcal_per_mol": 89.1}
{"substituent": "cyclopropyl", "molecule": "O=C(NC(Cl)C1CC1)c1ccccc1", "product": "[NH]C(=O)c1ccccc1 + Cl[CH]C1CC1", "bond_dissociation_enthalpy_kcal_per_mol": 91.3}
{"substituent": "bromo", "molecule": "O=C(NC(Cl)Br)c1ccccc1", "product": "[NH]C(=O)c1ccccc1 + Cl[CH]Br", "bond_dissociation_enthalpy_kcal_per_mol": 91.5}
{"substituent": "amino", "molecule": "NC(Cl)NC(=O)c1ccccc1", "product": "N[CH]Cl + [NH]C(=O)c1ccccc1", "bond_dissociation_enthalpy_kcal_per_mol": 91.6}
{"substituent": "dimethylamino", "molecule": "CN(C)C(Cl)NC(=O)c1ccccc1", "product": "CN(C)[CH]Cl + [NH]C(=O)c1ccccc1", "bond_dissociation_enthalpy_kcal_per_mol": 91.8}
{"substituent": "H", "molecule": "O=C(NCCl)c1ccccc1", "product": "[NH]C(=O)c1ccccc1 + [CH2]Cl", "bond_dissociation_enthalpy_kcal_per_mol": 93.0}
{"substituent": "trifluoromethyl", "molecule": "O=C(NC(Cl)C(F)(F)F)c1ccccc1", "product": "[NH]C(=O)c1ccccc1 + FC(F)(F)[CH]Cl", "bond_dissociation_enthalpy_kcal_per_mol": 93.1}
{"substituent": "methyl", "molecule": "CC(Cl)NC(=O)c1ccccc1", "product": "C[CH]Cl + [NH]C(=O)c1ccccc1", "bond_dissociation_enthalpy_kcal_per_mol": 93.3}
{"substituent": "ethyl", "molecule": "CCC(Cl)NC(=O)c1ccccc1", "product": "CC[CH]Cl + [NH]C(=O)c1ccccc1", "bond_dissociation_enthalpy_kcal_per_mol": 93.8}
{"substituent": "tert-butyl", "molecule": "CC(C)(C)C(Cl)NC(=O)c1ccccc1", "product": "CC(C)(C)[CH]Cl + [NH]C(=O)c1ccccc1", "bond_dissociation_enthalpy_kcal_per_mol": 93.9}
{"substituent": "isopropyl", "molecule": "CC(C)C(Cl)NC(=O)c1ccccc1", "product": "CC(C)[CH]Cl + [NH]C(=O)c1ccccc1", "bond_dissociation_enthalpy_kcal_per_mol": 94.0}
{"substituent": "methoxy", "molecule": "COC(Cl)NC(=O)c1ccccc1", "product": "CO[CH]Cl + [NH]C(=O)c1ccccc1", "bond_dissociation_enthalpy_kcal_per_mol": 94.3}
{"substituent": "benzyl", "molecule": "O=C(NC(Cl)Cc1ccccc1)c1ccccc1", "product": "[NH]C(=O)c1ccccc1 + Cl[CH]Cc1ccccc1", "bond_dissociation_enthalpy_kcal_per_mol": 95.3}
{"substituent": "acetoxy", "molecule": "CC(=O)OC(Cl)NC(=O)c1ccccc1", "product": "CC(=O)O[CH]Cl + [NH]C(=O)c1ccccc1", "bond_dissociation_enthalpy_kcal_per_mol": 95.9}
{"substituent": "aminomethyl", "molecule": "NCC(Cl)NC(=O)c1ccccc1", "product": "NC[CH]Cl + [NH]C(=O)c1ccccc1", "bond_dissociation_enthalpy_kcal_per_mol": 96.7}
{"substituent": "fluoro", "molecule": "O=C(NC(F)Cl)c1ccccc1", "product": "[NH]C(=O)c1ccccc1 + F[CH]Cl", "bond_dissociation_enthalpy_kcal_per_mol": 97.4}